Bond dissociation enthalpies (computed, gas phase, 298.15 K, some bonds left out, ±0.5 kcal/mol)

**C=CCC(C)(OC)OC**

bond: radicals formed, bond dissociation enthalpy (kcal/mol)
C-C: [CH]=C + [CH2]C(C)(OC)OC, 101.9
C-C: [CH2]C=C + CO[C](C)OC, 73.2
C-C: C=CC[C](OC)OC + [CH3], 88.4
C-O: C=CC[C](C)OC + C[O], 90.1
C-O: C=CCC(C)([O])OC + [CH3], 83.1
C-H: [CH]=CCC(C)(OC)OC + [H], 111.7
C-H: C=[C]CC(C)(OC)OC + [H], 107.8
C-H: C=C[CH]C(C)(OC)OC + [H], 86.3
C-H: [CH2]C(CC=C)(OC)OC + [H], 103.3
C-H: [CH2]OC(C)(CC=C)OC + [H], 96.1

**OCc1ccco1**

C-O: [OH] + [CH2]c1ccco1, 77.7
C-C: [CH2]O + [c]1ccco1, 107.8
O-H: [O]Cc1ccco1 + [H], 106.1
C-H: O[CH]c1ccco1 + [H], 81.1
C-H: OCc1[c]cco1 + [H], 120.1
C-H: OCc1c[c]co1 + [H], 119.9
C-H: OCc1cc[c]o1 + [H], 119.8

**[C-]#[N+]CC1CCC1**

C-C: [C-]#[N+][CH2] + [CH]1CCC1, 86.5
C-H: [C-]#[N+][CH]C1CCC1 + [H], 92.4
C-H: [C-]#[N+]C[C]1CCC1 + [H], 100.2
C-H: [C-]#[N+]CC1[CH]CC1 + [H], 100.7
C-H: [C-]#[N+]CC1C[CH]C1 + [H], 100.4

**NC(=O)CC(=O)NCF**

C-N: [NH2] + O=[C]CC(=O)NCF, 101.8
C-C: N[C]=O + [CH2]C(=O)NCF, 85.6
C-C: [CH2]C(N)=O + O=[C]NCF, 87.1
C-N: NC(=O)C[C]=O + [NH]CF, 98.2
C-N: [NH]C(=O)CC(N)=O + [CH2]F, 102.9
C-F: [CH2]NC(=O)CC(N)=O + [F], 108.6
N-H: [NH]C(=O)CC(=O)NCF + [H], 114.3
C-H: NC(=O)[CH]C(=O)NCF + [H], 93.1
N-H: NC(=O)CC(=O)[N]CF + [H], 111.8
C-H: NC(=O)CC(=O)N[CH]F + [H], 98.6

**CN(C)CC(N)(O)Cl**

C-N: [CH3] + C[N]CC(N)(O)Cl, 76.7
C-C: [CH2]N(C)C + N[C](O)Cl, 79.2
C-N: CN(C)C[C](O)Cl + [NH2], 88.2
C-O: CN(C)C[C](N)Cl + [OH], 94.7
C-Cl: CN(C)C[C](N)O + [Cl], 81.1
C-H: [CH2]N(C)CC(N)(O)Cl + [H], 92.1
C-H: CN(C)[CH]C(N)(O)Cl + [H], 93.2
N-H: CN(C)CC([NH])(O)Cl + [H], 103.2

**C=Cc1cscc1C#N**

C-C: [CH]=C + N#Cc1[c]csc1, 120.5
C-C: C=Cc1[c]csc1 + [C]#N, 135.4
C-H: [CH]=Cc1cscc1C#N + [H], 111.4
C-H: C=[C]c1cscc1C#N + [H], 104.6
C-H: C=Cc1[c]scc1C#N + [H], 118.4
C-H: C=Cc1cs[c]c1C#N + [H], 119.3